Conformers, calculated (isolated molecules, atoms numbered as in the SMILES, hydrogens last, ±0.1 kcal/mol)

N#Cc1ccc([C@@H](C=O)/C=C/Cl)cc1

| conformer | shape | ΔE (kcal/mol) |
| --- | --- | --- |
| 1 | C5-C6-C7-C8 128°; C6-C7-C8-O9 125°; C6-C7-C10-C11 12° | 0.00 |
| 2 | C5-C6-C7-C8 -52°; C6-C7-C8-O9 111°; C6-C7-C10-C11 113° | 0.35 |
| 3 | C5-C6-C7-C8 -128°; C6-C7-C8-O9 -107°; C6-C7-C10-C11 120° | 0.41 |
| 4 | C5-C6-C7-C8 -59°; C6-C7-C8-O9 10°; C6-C7-C10-C11 129° | 0.67 |
| 5 | C5-C6-C7-C8 122°; C6-C7-C8-O9 -166°; C6-C7-C10-C11 7° | 1.17 |

N#Cc1ccc([C@@H](C=O)/C=C\Cl)cc1

| conformer | shape | ΔE (kcal/mol) |
| --- | --- | --- |
| 1 | C5-C6-C7-C8 126°; C6-C7-C8-O9 113°; C6-C7-C10-C11 87° | 0.00 |
| 2 | C5-C6-C7-C8 53°; C6-C7-C8-O9 -105°; C6-C7-C10-C11 111° | 1.58 |
| 3 | C5-C6-C7-C8 86°; C6-C7-C8-O9 -14°; C6-C7-C10-C11 -92° | 2.56 |
| 4 | C5-C6-C7-C8 -43°; C6-C7-C8-O9 165°; C6-C7-C10-C11 -82° | 4.59 |

N#Cc1ccc([C@@H](C=O)/C=C/O)cc1

| conformer | shape | ΔE (kcal/mol) |
| --- | --- | --- |
| 1 | C5-C6-C7-C8 123°; C6-C7-C8-O9 127°; C6-C7-C10-C11 15°; C10-C11-O12-H21 0° | 0.00 |
| 2 | C5-C6-C7-C8 -52°; C6-C7-C8-O9 114°; C6-C7-C10-C11 113°; C10-C11-O12-H21 -1° | 0.23 |
| 3 | C5-C6-C7-C8 44°; C6-C7-C8-O9 -109°; C6-C7-C10-C11 124°; C10-C11-O12-H21 -2° | 0.29 |
| 4 | C5-C6-C7-C8 52°; C6-C7-C8-O9 -106°; C6-C7-C10-C11 121°; C10-C11-O12-H21 -179° | 0.81 |
| 5 | C5-C6-C7-C8 128°; C6-C7-C8-O9 124°; C6-C7-C10-C11 11°; C10-C11-O12-H21 176° | 1.26 |

N#Cc1ccc([C@@H](C=O)/C=C\O)cc1

| conformer | shape | ΔE (kcal/mol) |
| --- | --- | --- |
| 1 | C5-C6-C7-C8 112°; C6-C7-C8-O9 -151°; C6-C7-C10-C11 171°; C10-C11-O12-H21 17°; hydrogen bond O12-H···O9 1.90 Å | 0.00 |
| 2 | C5-C6-C7-C8 94°; C6-C7-C8-O9 105°; C6-C7-C10-C11 -90°; C10-C11-O12-H21 -16°; hydrogen bond O12-H···O9 1.73 Å | 0.65 |
| 3 | C5-C6-C7-C8 -52°; C6-C7-C8-O9 117°; C6-C7-C10-C11 84°; C10-C11-O12-H21 176° | 2.49 |
| 4 | C5-C6-C7-C8 124°; C6-C7-C8-O9 8°; C6-C7-C10-C11 136°; C10-C11-O12-H21 -175° | 2.82 |

N#Cc1ccc([C@@H](C=O)/C=C/c2cccs2)cc1

| conformer | shape | ΔE (kcal/mol) |
| --- | --- | --- |
| 1 | C5-C6-C7-C8 126°; C6-C7-C8-O9 127°; C6-C7-C10-C11 14°; C10-C11-C12-C13 -180° | 0.00 |
| 2 | C5-C6-C7-C8 -53°; C6-C7-C8-O9 111°; C6-C7-C10-C11 115°; C10-C11-C12-C13 -179° | 0.41 |
| 3 | C5-C6-C7-C8 120°; C6-C7-C8-O9 -132°; C6-C7-C10-C11 6°; C10-C11-C12-C13 -179° | 0.65 |
| 4 | C5-C6-C7-C8 -69°; C6-C7-C8-O9 -119°; C6-C7-C10-C11 130°; C10-C11-C12-C13 179° | 0.75 |

N#Cc1ccc([C@@H](C=O)/C=C\c2cccs2)cc1

| conformer | shape | ΔE (kcal/mol) |
| --- | --- | --- |
| 1 | C5-C6-C7-C8 89°; C6-C7-C8-O9 117°; C6-C7-C10-C11 95°; C10-C11-C12-C13 -32° | 0.00 |
| 2 | C5-C6-C7-C8 110°; C6-C7-C8-O9 121°; C6-C7-C10-C11 53°; C10-C11-C12-C13 -114° | 0.64 |
| 3 | C5-C6-C7-C8 -54°; C6-C7-C8-O9 134°; C6-C7-C10-C11 135°; C10-C11-C12-C13 43° | 0.77 |
| 4 | C5-C6-C7-C8 126°; C6-C7-C8-O9 131°; C6-C7-C10-C11 133°; C10-C11-C12-C13 45° | 0.78 |